# Conformers (computed, gas phase, atoms numbered as in the SMILES, hydrogens last, ±0.004 eV)

## CC(=O)OCC(=O)OC(=O)C[S@](C)=O

| conformer | shape | energy above the lowest (eV) |
| --- | --- | --- |
| 1 | C1-C2-O4-C5 -178°; C2-O4-C5-C6 58°; O4-C5-C6-O7 -150°; C5-C6-O8-C9 -164°; C6-O8-C9-O10 -128° | 0.000 |
| 2 | C1-C2-O4-C5 175°; C2-O4-C5-C6 -76°; O4-C5-C6-O7 2°; C5-C6-O8-C9 78°; C6-O8-C9-O10 10° | 0.084 |
| 3 | C1-C2-O4-C5 -176°; C2-O4-C5-C6 -66°; O4-C5-C6-O7 158°; C5-C6-O8-C9 -61°; C6-O8-C9-O10 -4° | 0.087 |
| 4 | C1-C2-O4-C5 178°; C2-O4-C5-C6 -68°; O4-C5-C6-O7 -4°; C5-C6-O8-C9 -133°; C6-O8-C9-O10 -151° | 0.089 |
| 5 | C1-C2-O4-C5 -179°; C2-O4-C5-C6 60°; O4-C5-C6-O7 -160°; C5-C6-O8-C9 -166°; C6-O8-C9-O10 -141° | 0.130 |

## CC(=O)N/C=C/C1CC1

| conformer | shape | energy above the lowest (eV) |
| --- | --- | --- |
| 1 | C1-C2-N4-C5 177°; C2-N4-C5-C6 179°; C5-C6-C7-C8 97° | 0.000 |
| 2 | C1-C2-N4-C5 -178°; C2-N4-C5-C6 180°; C5-C6-C7-C8 -35° | 0.052 |
| 3 | C1-C2-N4-C5 0°; C2-N4-C5-C6 -178°; C5-C6-C7-C8 -99° | 0.055 |
| 4 | C1-C2-N4-C5 179°; C2-N4-C5-C6 1°; C5-C6-C7-C8 -27° | 0.088 |
| 5 | C1-C2-N4-C5 1°; C2-N4-C5-C6 179°; C5-C6-C7-C8 -35° | 0.123 |